**Calculated conformers (gas phase, atoms numbered as in the SMILES, hydrogens last, ±0.1 kcal/mol)**

CC(=O)Nc1cc(-c2cccs2)on1

conformer: shape | relative energy (kcal/mol)
- 1: C1-C2-N4-C5 179°; C2-N4-C5-C6 0°; C6-C7-C8-C9 180° | 0.00
- 2: C1-C2-N4-C5 179°; C2-N4-C5-C6 0°; C6-C7-C8-C9 0° | 0.19
- 3: C1-C2-N4-C5 0°; C2-N4-C5-C6 180°; C6-C7-C8-C9 -180° | 2.97
- 4: C1-C2-N4-C5 0°; C2-N4-C5-C6 0°; C6-C7-C8-C9 180° | 3.65
- 5: C1-C2-N4-C5 0°; C2-N4-C5-C6 0°; C6-C7-C8-C9 0° | 4.10

CC(=O)Nc1cc(-c2ccncc2)no1

- 1: C1-C2-N4-C5 179°; C2-N4-C5-C6 -1°; C6-C7-C8-C9 180° | 0.00
- 2: C1-C2-N4-C5 1°; C2-N4-C5-C6 0°; C6-C7-C8-C9 179° | 2.97
- 3: C1-C2-N4-C5 1°; C2-N4-C5-C6 180°; C6-C7-C8-C9 0° | 3.75